Bond strengths of BrC=Cc1ccco1 (computed, isolated molecules, 298.15 K, ±0.02 eV)

{"bond": "C-Br", "radicals_formed": "[Br] (bromine atom) + [CH]=Cc1ccco1", "bond_dissociation_enthalpy_ev": 3.539}
{"bond": "C-C", "radicals_formed": "[CH]=CBr + [c]1ccco1", "bond_dissociation_enthalpy_ev": 5.430}
{"bond": "C-H", "radicals_formed": "Br[C]=Cc1ccco1 + [H] (hydrogen atom)", "bond_dissociation_enthalpy_ev": 4.757}
{"bond": "C-H", "radicals_formed": "BrC=[C]c1ccco1 + [H] (hydrogen atom)", "bond_dissociation_enthalpy_ev": 4.456}
{"bond": "C-H", "radicals_formed": "BrC=Cc1[c]cco1 + [H] (hydrogen atom)", "bond_dissociation_enthalpy_ev": 5.180}
{"bond": "C-H", "radicals_formed": "BrC=Cc1c[c]co1 + [H] (hydrogen atom)", "bond_dissociation_enthalpy_ev": 5.209}
{"bond": "C-H", "radicals_formed": "BrC=Cc1cc[c]o1 + [H] (hydrogen atom)", "bond_dissociation_enthalpy_ev": 5.206}